Molecules relaxed and distorted, calculated positions (Å). Atoms in the order of the SMILES, hydrogens last

## N#CC[C@@H]1CCC=C[C@@H]1CO

Relaxed:
{"atoms": ["N", "C", "C", "C", "C", "C", "C", "C", "C", "C", "O", "H", "H", "H", "H", "H", "H", "H", "H", "H", "H", "H", "H", "H"],
 "positions": [[-2.269, 1.33, 2.807], [-1.878, 0.705, 1.917], [-1.351, -0.072, 0.795], [0.185, -0.142, 0.817], [0.821, 1.243, 0.935], [0.428, 2.143, -0.23], [0.521, 1.423, -1.542], [0.668, 0.099, -1.637], [0.723, -0.824, -0.448], [0.017, -2.126, -0.784], [0.045, -2.954, 0.37], [-1.705, 0.384, -0.131], [-1.769, -1.075, 0.857], [0.47, -0.744, 1.68], [0.546, 1.707, 1.883], [1.906, 1.114, 0.941], [1.068, 3.027, -0.253], [-0.59, 2.525, -0.094], [0.467, 2.014, -2.447], [0.748, -0.356, -2.618], [1.769, -1.081, -0.247], [0.532, -2.604, -1.621], [-1.014, -1.929, -1.097], [-0.336, -3.805, 0.147]]}

604 meV higher:
{"atoms": ["N", "C", "C", "C", "C", "C", "C", "C", "C", "C", "O", "H", "H", "H", "H", "H", "H", "H", "H", "H", "H", "H", "H", "H"],
 "positions": [[-2.269, 1.33, 2.807], [-1.878, 0.705, 1.917], [-1.351, -0.072, 0.795], [0.22, -0.214, 0.921], [0.821, 1.243, 0.935], [0.428, 2.143, -0.23], [0.521, 1.423, -1.542], [0.668, 0.099, -1.637], [0.723, -0.824, -0.448], [0.017, -2.126, -0.784], [0.045, -2.954, 0.37], [-1.705, 0.384, -0.131], [-1.769, -1.075, 0.857], [0.47, -0.744, 1.68], [0.546, 1.707, 1.883], [1.906, 1.114, 0.941], [1.068, 3.027, -0.253], [-0.59, 2.525, -0.094], [0.467, 2.014, -2.447], [0.748, -0.356, -2.618], [1.769, -1.081, -0.247], [0.532, -2.604, -1.621], [-1.014, -1.929, -1.097], [-0.336, -3.805, 0.147]]}

## C#Cc1ccc(CC(=O)O)s1

Relaxed:
{"atoms": ["C", "C", "C", "C", "C", "C", "C", "C", "O", "O", "S", "H", "H", "H", "H", "H", "H"],
 "positions": [[-4.013, -1.207, -1.818], [-3.044, -0.915, -1.159], [-1.902, -0.562, -0.402], [-1.538, -1.008, 0.844], [-0.325, -0.433, 1.295], [0.22, 0.44, 0.395], [1.497, 1.197, 0.526], [2.657, 0.563, -0.21], [2.633, -0.459, -0.834], [3.769, 1.317, -0.069], [-0.747, 0.563, -1.016], [-4.864, -1.472, -2.394], [-2.127, -1.72, 1.401], [0.132, -0.654, 2.248], [1.404, 2.224, 0.169], [1.782, 1.267, 1.577], [4.469, 0.86, -0.552]]}

1091 meV higher:
{"atoms": ["C", "C", "C", "C", "C", "C", "C", "C", "O", "O", "S", "H", "H", "H", "H", "H", "H"],
 "positions": [[-4.013, -1.207, -1.818], [-3.044, -0.915, -1.159], [-1.858, -0.616, -0.253], [-1.538, -1.008, 0.844], [-0.325, -0.433, 1.295], [0.22, 0.44, 0.395], [1.497, 1.197, 0.526], [2.657, 0.563, -0.21], [2.633, -0.459, -0.834], [3.769, 1.317, -0.069], [-0.747, 0.563, -1.016], [-4.864, -1.472, -2.394], [-2.127, -1.72, 1.401], [0.132, -0.654, 2.248], [1.404, 2.224, 0.169], [1.782, 1.267, 1.577], [4.469, 0.86, -0.552]]}

## FC=C=C[SiH3]

134 meV higher:
{"atoms": ["F", "C", "C", "C", "Si", "H", "H", "H", "H", "H"],
 "positions": [[2.106, -2.187, -0.494], [0.853, -1.987, 0.016], [0.446, -0.783, 0.411], [0.024, 0.346, 0.813], [-0.788, 1.502, -0.394], [0.23, -2.893, 0.067], [0.2, 0.657, 1.803], [-2.144, 1.81, 0.054], [-0.847, 0.807, -1.715], [-0.03, 2.728, -0.539]]}

Relaxed:
{"atoms": ["F", "C", "C", "C", "Si", "H", "H", "H", "H", "H"],
 "positions": [[2.083, -2.213, -0.497], [0.851, -2.002, 0.01], [0.473, -0.822, 0.425], [0.04, 0.357, 0.792], [-0.804, 1.5, -0.417], [0.243, -2.891, 0.044], [0.189, 0.662, 1.824], [-2.157, 1.823, 0.073], [-0.88, 0.829, -1.724], [-0.038, 2.756, -0.529]]}

## O=C(O)[C@H]1CC[C@@H](CCO)CC1

245 meV higher:
{"atoms": ["O", "C", "O", "C", "C", "C", "C", "C", "C", "O", "C", "C", "H", "H", "H", "H", "H", "H", "H", "H", "H", "H", "H", "H", "H", "H", "H", "H"],
 "positions": [[2.319, 2.228, 0.461], [2.398, 1.495, -0.491], [2.771, 1.952, -1.709], [2.145, 0.006, -0.5], [1.628, -0.479, 0.851], [0.193, -0.034, 1.121], [-0.76, -0.514, -0.012], [-2.176, 0.08, 0.235], [-2.85, -0.483, 1.473], [-2.915, -1.904, 1.468], [-0.229, 0.097, -1.341], [1.184, -0.396, -1.625], [2.938, 2.896, -1.598], [3.122, -0.443, -0.702], [2.283, -0.125, 1.647], [1.672, -1.571, 0.851], [-0.139, -0.471, 2.063], [0.172, 1.053, 1.245], [-0.791, -1.521, -0.061], [-2.794, -0.153, -0.639], [-2.159, 1.172, 0.32], [-2.292, -0.225, 2.37], [-3.851, -0.055, 1.576], [-3.465, -2.172, 0.729], [-0.895, -0.206, -2.151], [-0.238, 1.193, -1.322], [1.545, -0.018, -2.58], [1.179, -1.487, -1.686]]}

Relaxed:
{"atoms": ["O", "C", "O", "C", "C", "C", "C", "C", "C", "O", "C", "C", "H", "H", "H", "H", "H", "H", "H", "H", "H", "H", "H", "H", "H", "H", "H", "H"],
 "positions": [[2.319, 2.228, 0.461], [2.398, 1.495, -0.491], [2.771, 1.952, -1.709], [2.145, 0.006, -0.5], [1.628, -0.479, 0.851], [0.193, -0.034, 1.121], [-0.757, -0.427, -0.007], [-2.176, 0.08, 0.235], [-2.85, -0.483, 1.473], [-2.915, -1.904, 1.468], [-0.229, 0.097, -1.341], [1.184, -0.396, -1.625], [2.938, 2.896, -1.598], [3.122, -0.443, -0.702], [2.283, -0.125, 1.647], [1.672, -1.571, 0.851], [-0.139, -0.471, 2.063], [0.172, 1.053, 1.245], [-0.791, -1.521, -0.061], [-2.794, -0.153, -0.639], [-2.159, 1.172, 0.32], [-2.292, -0.225, 2.37], [-3.851, -0.055, 1.576], [-3.465, -2.172, 0.729], [-0.895, -0.206, -2.151], [-0.238, 1.193, -1.322], [1.545, -0.018, -2.58], [1.179, -1.487, -1.686]]}